Calculated isomers (isolated molecules, 298.15 K)

C14H24N2O3 (±0.3 kcal/mol)

isomer,ΔH relative to the lowest isomer listed (kcal/mol)
N[C@H](OC(=O)[C@H]1OCC[C@H]2CCC[C@H]21)N1CCCC1,0.0
N[C@H](OC(=O)[C@@H]1OCC[C@H]2CCC[C@H]21)N1CCCC1,0.7
N[C@H](OC(=O)[C@H]1OCC[C@H]2CCC[C@@H]21)N1CCCC1,1.3
N[C@H](OC(=O)[C@H]1OCC[C@@H]2CCC[C@H]21)N1CCCC1,2.2

C13H14F3N3O4 (±1 kcal/mol)

isomer,ΔH relative to the lowest isomer listed (kcal/mol)
CC(=O)[C@H]1[C@H](/C=N\O)[C@@H](OC(=O)c2cnc[nH]2)C[C@@H]1C(F)(F)F,0.0
FC(F)(F)O[C@H]1CC[C@H](OCc2cccc3onnc23)NCO1,29.6